Relaxed molecules: computed positions (Å); atoms in the order of the SMILES, hydrogens last

C=CCS/C=C\C1CCC1

C1: at (-2.551, -0.040, 3.637)
C2: at (-2.321, 1.044, 2.896)
C3: at (-2.599, 1.119, 1.434)
S4: at (-1.092, 1.380, 0.450)
C5: at (-0.237, -0.104, 0.813)
C6: at (0.651, -0.677, -0.010)
C7: at (1.021, -0.204, -1.367)
C8: at (2.453, 0.347, -1.606)
C9: at (2.435, -0.334, -2.990)
C10: at (1.317, -1.258, -2.463)
H11: at (-2.325, -0.056, 4.693)
H12: at (-2.977, -0.936, 3.203)
H13: at (-1.881, 1.926, 3.347)
H14: at (-3.219, 1.984, 1.198)
H15: at (-3.110, 0.224, 1.080)
H16: at (-0.425, -0.515, 1.798)
H17: at (1.171, -1.557, 0.357)
H18: at (0.287, 0.518, -1.730)
H19: at (2.593, 1.424, -1.554)
H20: at (3.163, -0.140, -0.936)
H21: at (2.057, 0.342, -3.756)
H22: at (3.353, -0.796, -3.344)
H23: at (0.507, -1.530, -3.135)
H24: at (1.732, -2.162, -2.016)

Double bonds: C1=C2, C5=C6

C5=C6 Z: S4 and C7 on the same side

O=C(OCO)OC[SiH3]

O1: at (-0.811, -1.129, 0.761)
C2: at (-0.041, -0.719, -0.074)
O3: at (0.494, -1.442, -1.053)
C4: at (0.095, -2.827, -1.011)
O5: at (-1.244, -2.997, -1.280)
O6: at (0.409, 0.528, -0.168)
C7: at (-0.111, 1.428, 0.833)
Si8: at (0.600, 3.135, 0.486)
H9: at (0.664, -3.290, -1.807)
H10: at (0.375, -3.218, -0.034)
H11: at (-1.724, -2.696, -0.501)
H12: at (0.170, 1.067, 1.824)
H13: at (-1.200, 1.427, 0.790)
H14: at (0.076, 4.046, 1.522)
H15: at (2.070, 3.090, 0.558)
H16: at (0.175, 3.594, -0.847)

Double bond: O1=C2

NCC(=O)CC(=O)Oc1ccccc1

N1: at (1.644, -2.752, 0.271)
C2: at (1.329, -3.092, 1.650)
C3: at (0.039, -2.466, 2.148)
O4: at (-0.248, -2.507, 3.321)
C5: at (-0.893, -1.831, 1.138)
C6: at (-0.334, -0.526, 0.644)
O7: at (0.714, -0.044, 0.979)
O8: at (-1.191, 0.044, -0.234)
C9: at (-0.840, 1.280, -0.780)
C10: at (-0.663, 2.392, 0.028)
C11: at (-0.386, 3.615, -0.571)
C12: at (-0.297, 3.718, -1.955)
C13: at (-0.484, 2.591, -2.747)
C14: at (-0.757, 1.360, -2.159)
H15: at (2.058, -1.831, 0.225)
H16: at (2.313, -3.407, -0.108)
H17: at (1.170, -4.171, 1.716)
H18: at (2.100, -2.841, 2.383)
H19: at (-1.032, -2.480, 0.274)
H20: at (-1.855, -1.649, 1.612)
H21: at (-0.731, 2.299, 1.102)
H22: at (-0.242, 4.488, 0.048)
H23: at (-0.084, 4.673, -2.414)
H24: at (-0.421, 2.666, -3.823)
H25: at (-0.908, 0.471, -2.752)

Double bonds: C3=O4, C6=O7
Aromatic bonds: C9:C10, C9:C14, C10:C11, C11:C12, C12:C13, C13:C14

O=C(NO)NBr

O1: at (-1.246, 1.534, -0.041)
C2: at (-0.437, 0.646, 0.039)
N3: at (0.168, 0.123, -1.115)
O4: at (0.708, -1.176, -0.952)
N5: at (0.093, 0.132, 1.204)
Br6: at (-0.818, 0.520, 2.756)
H7: at (-0.500, 0.107, -1.874)
H8: at (1.636, -1.057, -1.171)
H9: at (0.396, -0.829, 1.155)

Double bond: O1=C2

C/C(=C/B(O)O)C1CCC1

C1: at (-0.642, 1.689, 1.264)
C2: at (-0.091, 0.922, 0.095)
C3: at (0.585, 1.560, -0.883)
B4: at (1.250, 0.981, -2.162)
O5: at (1.813, 1.812, -3.099)
O6: at (1.330, -0.357, -2.422)
C7: at (-0.309, -0.559, 0.107)
C8: at (-1.585, -1.178, 0.731)
C9: at (-0.711, -2.351, 1.226)
C10: at (0.514, -1.421, 1.102)
H11: at (-0.316, 2.726, 1.241)
H12: at (-0.322, 1.245, 2.209)
H13: at (-1.732, 1.668, 1.259)
H14: at (0.688, 2.635, -0.744)
H15: at (1.732, 2.738, -2.874)
H16: at (1.782, -0.512, -3.255)
H17: at (-0.165, -0.967, -0.889)
H18: at (-2.416, -1.395, 0.063)
H19: at (-1.948, -0.592, 1.575)
H20: at (-0.671, -3.150, 0.487)
H21: at (-0.933, -2.777, 2.201)
H22: at (0.694, -0.884, 2.035)
H23: at (1.451, -1.832, 0.736)

Double bond: C2=C3

C2=C3 Z: C7 and B4 on the same side

C#C[C@H]1C[C@@H]1/C=C\Br

C1: at (-0.159, 2.934, -1.198)
C2: at (-0.169, 1.985, -0.453)
C3: at (-0.192, 0.844, 0.420)
C4: at (-1.490, 0.100, 0.633)
C5: at (-0.410, -0.533, -0.186)
C6: at (0.352, -1.682, 0.355)
C7: at (1.627, -1.944, 0.083)
Br8: at (2.667, -0.842, -1.031)
H9: at (-0.143, 3.769, -1.853)
H10: at (0.486, 0.883, 1.260)
H11: at (-1.663, -0.297, 1.622)
H12: at (-2.362, 0.479, 0.122)
H13: at (-0.547, -0.525, -1.259)
H14: at (-0.161, -2.378, 1.011)
H15: at (2.164, -2.795, 0.472)

Double bond: C6=C7
Triple bond: C1#C2

C6=C7 Z: C5 and Br8 on the same side